## Computed reaction thermochemistry (gas phase, 298.15 K, machine-learned potential, ±0.03 eV)

reaction	type	reaction enthalpy (eV)	Gibbs energy of reaction (eV)
C1CNC2CNC2C1 + chlorine, ClCl -> ClC1CCNC2CNC12 + hydrogen chloride, Cl	chlorination of a saturated carbon	-1.376	-1.350
C1CNC2CNC2C1 + chlorine, ClCl -> ClC1CNC2CNC2C1 + hydrogen chloride, Cl	chlorination of a saturated carbon	-1.407	-1.386
C1CNC2COC2C1 + chlorine, ClCl -> ClC1CNC2COC2C1 + hydrogen chloride, Cl	chlorination of a saturated carbon	-1.383	-1.361
C1CNC2COC2C1 + chlorine, ClCl -> ClC12COC1CCCN2 + hydrogen chloride, Cl	chlorination of a saturated carbon	-1.569	-1.547
C1CNC2COCC2C1 + chlorine, ClCl -> ClC1OCC2NCCCC21 + hydrogen chloride, Cl	chlorination of a saturated carbon	-1.500	-1.468
C1CNC2COCC2C1 + chlorine, ClCl -> ClC1OCC2CCCNC21 + hydrogen chloride, Cl	chlorination of a saturated carbon	-1.528	-1.496